# Deprotonation enthalpies, calculated (isolated molecules, 298.15 K, from a machine-learned potential, ±0.4 kcal/mol)

## C=CC(O)CCl

{"ion_formed": "C=CC([O-])CCl", "atom": "O", "deprotonation_enthalpy_kcal_per_mol": 362.0}

## C=CC(O)CF

{"ion_formed": "C=CC([O-])CF", "atom": "O", "deprotonation_enthalpy_kcal_per_mol": 365.7}

## C=CC(O)F

{"ion_formed": "C=CC([O-])F", "atom": "O", "deprotonation_enthalpy_kcal_per_mol": 354.4}

## C=CC(O)N(C)C

{"ion_formed": "C=CC([O-])N(C)C", "atom": "O", "deprotonation_enthalpy_kcal_per_mol": 366.3}

## C=CC(O)O

{"ion_formed": "C=CC([O-])O", "atom": "O", "deprotonation_enthalpy_kcal_per_mol": 361.5}